A relaxed molecule: calculated positions (Å); atoms in the order of the SMILES, hydrogens last

Cc1ccc(/C=C\OP(=O)(O)O)cc1:

Positions:
C1 3.00 -3.04 0.92
C2 2.22 -1.77 0.75
C3 0.86 -1.80 0.41
C4 0.13 -0.64 0.23
C5 0.74 0.62 0.37
C6 0.05 1.89 0.19
C7 -1.21 2.16 -0.14
O8 -2.15 1.17 -0.34
P9 -3.44 1.48 -1.20
O10 -4.05 2.79 -1.00
O11 -2.94 1.17 -2.66
O12 -4.34 0.23 -0.88
C13 2.10 0.65 0.71
C14 2.82 -0.52 0.90
H15 3.17 -3.53 -0.04
H16 2.46 -3.74 1.56
H17 3.97 -2.85 1.38
H18 0.37 -2.76 0.30
H19 -0.91 -0.71 -0.03
H20 0.66 2.78 0.34
H21 -1.59 3.17 -0.24
H22 -3.42 1.69 -3.32
H23 -4.96 0.41 -0.17
H24 2.58 1.60 0.83
H25 3.87 -0.46 1.16

Angles: C1–C2–C3 121°, C1–C2–C14 122°, C3–C2–C14 118°, C2–C3–C4 122°, C3–C4–C5 121°, C4–C5–C6 124°, C4–C5–C13 118°, C6–C5–C13 118°, C5–C6–C7 131°, C6–C7–O8 122°, C7–O8–P9 120°, O8–P9–O10 116°, O8–P9–O11 102°, O8–P9–O12 102°, O10–P9–O11 116°, O10–P9–O12 117°, O11–P9–O12 102°, C5–C13–C14 121°, C2–C14–C13 121°